# Conformers of N#CCCC(=C=O)C(=O)O (calculated, isolated molecules, atoms numbered as in the SMILES, hydrogens last, machine-learned potential, ±0.1 kcal/mol)

conformer	shape	energy above the lowest (kcal/mol)
1	C2-C3-C4-C5 63°; C3-C4-C5-C6 -106°; C4-C5-C8-O9 0°; C5-C8-O10-H15 179°	0.00
2	C2-C3-C4-C5 -179°; C3-C4-C5-C6 -111°; C4-C5-C8-O9 -1°; C5-C8-O10-H15 -180°	0.90
3	C2-C3-C4-C5 55°; C3-C4-C5-C6 75°; C4-C5-C8-O9 -4°; C5-C8-O10-H15 -180°	2.65
4	C2-C3-C4-C5 -58°; C3-C4-C5-C6 -87°; C4-C5-C8-O9 -175°; C5-C8-O10-H15 -177°	4.06
5	C2-C3-C4-C5 180°; C3-C4-C5-C6 0°; C4-C5-C8-O9 180°; C5-C8-O10-H15 180°	4.39